Conformers, computed (gas phase, atoms numbered as in the SMILES, hydrogens last, ±0.1 kcal/mol)

**CN(C)[C@]1(S(=O)(=O)c2cc(Br)nc(N[C@@H]3CC[C@H]3/C=N/O)n2)CN1**

| conformer | shape | relative energy (kcal/mol) |
| --- | --- | --- |
| 1 | C1-N2-C4-S5 -75°; N2-C4-S5-O6 -179°; C4-S5-C8-C9 -124°; N12-C13-N14-C15 172°; C13-N14-C15-C16 -77° | 0.00 |
| 2 | C1-N2-C4-S5 -63°; N2-C4-S5-O6 -10°; C4-S5-C8-C9 118°; N12-C13-N14-C15 11°; C13-N14-C15-C16 -177° | 1.26 |
| 3 | C1-N2-C4-S5 70°; N2-C4-S5-O6 -143°; C4-S5-C8-C9 120°; N12-C13-N14-C15 3°; C13-N14-C15-C16 -124° | 2.09 |
| 4 | C1-N2-C4-S5 70°; N2-C4-S5-O6 -11°; C4-S5-C8-C9 117°; N12-C13-N14-C15 12°; C13-N14-C15-C16 -78° | 2.59 |
| 5 | C1-N2-C4-S5 141°; N2-C4-S5-O6 40°; C4-S5-C8-C9 -106°; N12-C13-N14-C15 -173°; C13-N14-C15-C16 -68° | 2.71 |

**CS(=O)(=O)c1coc(O)n1**

| conformer | shape | relative energy (kcal/mol) |
| --- | --- | --- |
| 1 | C1-S2-C5-C6 121°; O7-C8-O9-H15 178° | 0.00 |
| 2 | C1-S2-C5-C6 -179°; O7-C8-O9-H15 0° | 4.74 |

**COC(=O)C/C=C\CS(C)(=O)=O**

| conformer | shape | relative energy (kcal/mol) |
| --- | --- | --- |
| 1 | C1-O2-C3-O4 5°; O2-C3-C5-C6 177°; C3-C5-C6-C7 -100°; C6-C7-C8-S9 73°; C7-C8-S9-C10 38° | 0.00 |
| 2 | C1-O2-C3-O4 0°; O2-C3-C5-C6 120°; C3-C5-C6-C7 85°; C6-C7-C8-S9 -133°; C7-C8-S9-C10 64° | 0.19 |
| 3 | C1-O2-C3-O4 -5°; O2-C3-C5-C6 -73°; C3-C5-C6-C7 -65°; C6-C7-C8-S9 107°; C7-C8-S9-C10 -158° | 0.27 |
| 4 | C1-O2-C3-O4 1°; O2-C3-C5-C6 -141°; C3-C5-C6-C7 -82°; C6-C7-C8-S9 135°; C7-C8-S9-C10 -64° | 0.28 |
| 5 | C1-O2-C3-O4 1°; O2-C3-C5-C6 -169°; C3-C5-C6-C7 148°; C6-C7-C8-S9 82°; C7-C8-S9-C10 56° | 0.93 |

**CS(=O)(=O)/C(Cc1ccc(C#N)cc1)=N/O**

| conformer | shape | relative energy (kcal/mol) |
| --- | --- | --- |
| 1 | C1-S2-C5-C6 -178°; S2-C5-C6-C7 110°; C5-C6-C7-C8 -69°; C5-N15-O16-H26 -180° | 0.00 |
| 2 | C1-S2-C5-C6 -175°; S2-C5-C6-C7 109°; C5-C6-C7-C8 109°; C5-N15-O16-H26 180° | 0.01 |